## Electron affinities of radicals, computed (gas phase, 298.15 K, machine-learned potential, ±0.5 kcal/mol)

radical                        anion                           electron affinity (kcal/mol)
COC(=O)[C]1CC(=O)N(S)C1        COC(=O)[C-]1CC(=O)N(S)C1        48.0
COC(=O)C1[CH]C(=O)N(S)C1       COC(=O)C1[CH-]C(=O)N(S)C1       48.5
COC(=O)C1CC(=O)N([S])C1        COC(=O)C1CC(=O)N([S-])C1        51.1
[O]S(=O)(=O)Oc1cccc(CC2CC2)c1  O=S(=O)([O-])Oc1cccc(CC2CC2)c1  116.8
O=C([N]CCl)OCc1ccccc1          O=C([N-]CCl)OCc1ccccc1          78.7
O=C([C]1CC1)C1CC1              O=C([C-]1CC1)C1CC1              39.8
CC[N]S(=O)(=O)c1cccc(Br)c1     CC[N-]S(=O)(=O)c1cccc(Br)c1     75.7
[CH2]S(=O)(=O)C1C(=O)OCC1F     [CH2-]S(=O)(=O)C1C(=O)OCC1F     67.8
CS(=O)(=O)[C]1C(=O)OCC1F       CS(=O)(=O)[C-]1C(=O)OCC1F       85.8
[CH2]S(=O)(=O)OCc1ccc(Cl)cc1   [CH2-]S(=O)(=O)OCc1ccc(Cl)cc1   60.3
[CH2]S(=O)(=O)CS(=O)(=O)NCS    [CH2-]S(=O)(=O)CS(=O)(=O)NCS    67.8
CS(=O)(=O)[CH]S(=O)(=O)NCS     CS(=O)(=O)[CH-]S(=O)(=O)NCS     81.3
CS(=O)(=O)CS(=O)(=O)[N]CS      CS(=O)(=O)CS(=O)(=O)[N-]CS      90.2
CS(=O)(=O)CS(=O)(=O)NC[S]      CS(=O)(=O)CS(=O)(=O)NC[S-]      69.0
CON1CC([NH])CC1=O              CON1CC([NH-])CC1=O              33.7
CON1CC(N)[CH]C1=O              CON1CC(N)[CH-]C1=O              46.5
O=C([CH][SiH3])C(=O)CCCl       O=C([CH-][SiH3])C(=O)CCCl       69.4